**Computed electron affinities of radicals (gas phase, 298.15 K, ±0.5 kcal/mol)**

radical	anion	electron affinity (kcal/mol)
FC(F)(F)C1CCC[N]1	FC(F)(F)C1CCC[N-]1	29.6
[O]c1c[nH]c2cc(S)ccc12	[O-]c1c[nH]c2cc(S)ccc12	40.2
OC1=C[N]c2cc(S)ccc21	Oc1c[n-]c2cc(S)ccc12	52.7
Oc1c[nH]c2cc([S])ccc12	Oc1c[nH]c2cc([S-])ccc12	51.8
[CH2]C(=O)CCC(=O)C(C)=O	[CH2-]C(=O)CCC(=O)C(C)=O	59.1
CC(=O)[CH]CC(=O)C(C)=O	CC(=O)[CH-]CC(=O)C(C)=O	55.4
CC(=O)C[CH]C(=O)C(C)=O	CC(=O)C[CH-]C(=O)C(C)=O	61.2
[CH2]C(=O)C(=O)CCC(C)=O	[CH2-]C(=O)C(=O)CCC(C)=O	55.7
N#Cc1cccc(C(=O)[CH]C=O)c1	N#Cc1cccc(C(=O)[CH-]C=O)c1	78.4
[CH2]C(=O)NC1NC1Oc1ccccc1	[CH2-]C(=O)NC1NC1Oc1ccccc1	47.0
CC(=O)[N]C1NC1Oc1ccccc1	CC(=O)[N-]C1NC1Oc1ccccc1	71.6
CC(=O)NC1[N]C1Oc1ccccc1	CC(=O)NC1[N-]C1Oc1ccccc1	57.1
[NH]C(=O)c1cccc(OCO)c1	[NH-]C(=O)c1cccc(OCO)c1	71.2
CC[C](N)C(=O)NCC(N)=O	CC[C-](N)C(=O)NCC(N)=O	34.0
CCC(N)C(=O)[N]CC(N)=O	CCC(N)C(=O)[N-]CC(N)=O	78.8
CCC(N)C(=O)N[CH]C(N)=O	CCC(N)C(=O)N[CH-]C(N)=O	36.9
CCC(N)C(=O)NCC([NH])=O	CCC(N)C(=O)NCC([NH-])=O	79.5
C=Cc1nc([N]C(=O)C2CCOCC2)c2nn[nH]c2c1CBr	C=Cc1nc([N-]C(=O)C2CCOCC2)c2nn[nH]c2c1CBr	79.8
C=Cc1nc(NC(=O)[C]2CCOCC2)c2nn[nH]c2c1CBr	C=Cc1nc(NC(=O)[C-]2CCOCC2)c2nn[nH]c2c1CBr	50.1
C=Cc1nc(NC(=O)C2CCOCC2)c2c(c1CBr)[N]N=N2	C=Cc1nc(NC(=O)C2CCOCC2)c2nn[n-]c2c1CBr	95.7
CC(O[O])c1ccco1	CC(O[O-])c1ccco1	33.6